# Calculated vibrations (gas phase, harmonic)

## CN(C)c1ccncc1C1CC1, C10H14N2

Vibrational wavenumbers, cm⁻¹: 45, 99, 112, 148, 177, 226, 260, 299, 316, 337, 370, 375, 496, 513, 540, 597, 605, 728, 779, 786, 807, 843, 845, 913, 933, 942, 980, 985, 1051, 1061, 1080, 1081, 1106, 1125, 1153, 1156, 1180, 1201, 1209, 1217, 1235, 1246, 1281, 1349, 1367, 1410, 1446, 1447, 1475, 1477, 1495, 1505, 1510, 1514, 1529, 1544, 1602, 1637, 2969, 2977, 3086, 3087, 3137, 3138, 3158, 3165, 3170, 3171, 3179, 3218, 3229, 3250
Zero-point energy: 590 kJ/mol
Entropy at 298.15 K (vibrations below 60 cm^-1 counted as 60): 432.2 J/(mol K)
Rotational constants (GHz): 1.149, 0.942, 0.564

## C#C/C(=N\O)[C@H](C)Oc1nnc(CSc2ccccc2C(=O)O)o1, C15H13N3O5S

Vibrational wavenumbers, cm⁻¹: 22, 34, 49, 71, 75, 92, 98, 107, 120, 134, 159, 167, 192, 195, 218, 237, 252, 263, 282, 295, 306, 357, 367, 376, 403, 414, 435, 456, 481, 503, 560, 570, 604, 647, 652, 663, 667, 681, 707, 718, 722, 742, 749, 763, 770, 777, 804, 813, 815, 877, 880, 900, 914, 979, 988, 1004, 1009, 1038, 1056, 1074, 1075, 1086, 1125, 1145, 1163, 1167, 1172, 1179, 1250, 1271, 1284, 1294, 1303, 1326, 1354, 1375, 1420, 1431, 1449, 1455, 1469, 1491, 1500, 1512, 1513, 1609, 1612, 1636, 1654, 1673, 1766, 2164, 3060, 3083, 3088, 3140, 3152, 3168, 3187, 3196, 3204, 3213, 3308, 3459, 3533
Zero-point energy: 706 kJ/mol
Entropy at 298.15 K (vibrations below 60 cm^-1 counted as 60): 640.5 J/(mol K)
Rotational constants (GHz): 0.446, 0.156, 0.143

## COC(=O)CNCC#N, C5H8N2O2

Vibrational wavenumbers, cm⁻¹: 43, 52, 117, 139, 153, 187, 230, 313, 336, 360, 434, 584, 619, 724, 788, 896, 914, 949, 1027, 1042, 1125, 1186, 1199, 1218, 1233, 1281, 1314, 1369, 1414, 1478, 1482, 1498, 1501, 1509, 1518, 1802, 2283, 2970, 3069, 3070, 3092, 3124, 3154, 3187, 3536
Zero-point energy: 356 kJ/mol
Entropy at 298.15 K (vibrations below 60 cm^-1 counted as 60): 412.0 J/(mol K)
Rotational constants (GHz): 4.063, 0.715, 0.682

## O=c1cc(-c2ccncc2)cc[nH]1, C10H8N2O

Vibrational wavenumbers, cm⁻¹: 55, 87, 115, 172, 250, 292, 345, 386, 427, 477, 539, 555, 616, 637, 676, 708, 742, 748, 760, 779, 841, 883, 890, 900, 951, 984, 1006, 1006, 1010, 1042, 1092, 1108, 1123, 1221, 1242, 1247, 1267, 1283, 1342, 1365, 1432, 1451, 1506, 1536, 1573, 1606, 1646, 1675, 1752, 3175, 3177, 3200, 3202, 3215, 3219, 3238, 3616
Zero-point energy: 427 kJ/mol
Entropy at 298.15 K (vibrations below 60 cm^-1 counted as 60): 411.8 J/(mol K)
Rotational constants (GHz): 2.213, 0.448, 0.385